Computed positions (Å), relaxed molecules. Atoms in the order of the SMILES, hydrogens last

N1: at (1.054, -1.084, -0.832)
C2: at (0.704, -0.811, 0.447)
O3: at (0.873, -1.556, 1.389)
C4: at (0.011, 0.507, 0.634)
O5: at (-0.022, 1.394, -0.506)
C6: at (-1.220, 0.800, -0.096)
Br7: at (-2.537, 1.946, 0.666)
H8: at (1.587, -1.916, -1.006)
H9: at (1.044, -0.346, -1.513)
H10: at (0.168, 0.982, 1.592)
H11: at (-1.662, 0.085, -0.775)

Bonds of each atom but hydrogen, with their lengths:
N1: C2 1.354, H8 1.003, H9 1.004
C2: N1 1.354, O3 1.213, C4 1.501
O3: C2 1.213
C4: C2 1.501, O5 1.445, C6 1.461, H10 1.081
O5: C4 1.445, C6 1.399
C6: C4 1.461, O5 1.399, Br7 1.905, H11 1.081
Br7: C6 1.905

Double bond: C2=O3

SMILES: NC(=O)[C@H]1O[C@@H]1Br

---

C1: at (-1.586, 3.793, -0.010)
O2: at (-0.848, 2.821, -0.736)
N3: at (-0.721, 1.686, 0.052)
C4: at (-0.068, 0.774, -0.570)
C5: at (0.172, -0.492, 0.089)
C6: at (0.844, -1.504, -0.489)
B7: at (1.095, -2.857, 0.228)
O8: at (1.793, -3.814, -0.456)
O9: at (0.608, -3.021, 1.494)
H10: at (-2.582, 3.421, 0.222)
H11: at (-1.069, 4.057, 0.911)
H12: at (-1.653, 4.658, -0.663)
H13: at (0.302, 0.946, -1.579)
H14: at (-0.222, -0.594, 1.094)
H15: at (1.223, -1.358, -1.496)
H16: at (1.922, -4.640, 0.011)
H17: at (0.787, -3.871, 1.896)

Bonds of each atom but hydrogen, with their lengths:
C1: O2 1.420, H10 1.088, H11 1.089, H12 1.086
O2: C1 1.420, N3 1.388
N3: O2 1.388, C4 1.283
C4: N3 1.283, C5 1.447, H13 1.088
C5: C4 1.447, C6 1.345, H14 1.084
C6: C5 1.345, B7 1.552, H15 1.086
B7: C6 1.552, O8 1.368, O9 1.366
O8: B7 1.368, H16 0.958
O9: B7 1.366, H17 0.957

Double bonds: N3=C4, C5=C6

SMILES: CO/N=C/C=C/B(O)O

---

C1: at (1.786, 0.658, -0.384)
C2: at (0.674, -0.001, 0.441)
C3: at (1.067, -1.421, 0.824)
C4: at (0.497, 0.882, 1.681)
N5: at (-0.598, 0.004, -0.369)
C6: at (-0.491, -0.178, -1.791)
N7: at (-1.402, 0.490, -2.536)
O8: at (0.399, -0.851, -2.261)
C9: at (-1.852, -0.101, 0.182)
O10: at (-2.901, 0.150, -0.378)
O11: at (-1.847, -0.561, 1.447)
H12: at (2.628, 0.839, 0.280)
H13: at (1.452, 1.620, -0.775)
H14: at (2.115, 0.037, -1.208)
H15: at (2.000, -1.398, 1.388)
H16: at (0.302, -1.882, 1.446)
H17: at (1.215, -2.021, -0.071)
H18: at (0.105, 1.860, 1.398)
H19: at (-0.149, 0.444, 2.430)
H20: at (1.479, 1.033, 2.126)
H21: at (-2.262, 0.756, -2.084)
H22: at (-1.440, 0.194, -3.495)
H23: at (-2.775, -0.551, 1.710)

Bonds of each atom but hydrogen, with their lengths:
C1: C2 1.533, H12 1.087, H13 1.091, H14 1.083
C2: C1 1.533, C3 1.522, C4 1.533, N5 1.508
C3: C2 1.522, H15 1.090, H16 1.088, H17 1.088
C4: C2 1.533, H18 1.091, H19 1.082, H20 1.089
N5: C2 1.508, C6 1.438, C9 1.374
C6: N5 1.438, N7 1.353, O8 1.211
N7: C6 1.353, H21 1.007, H22 1.004
O8: C6 1.211
C9: N5 1.374, O10 1.215, O11 1.346
O10: C9 1.215
O11: C9 1.346, H23 0.965

Double bonds: C6=O8, C9=O10

SMILES: CC(C)(C)N(C(N)=O)C(=O)O

---

C1: at (-4.013, 2.016, -1.951)
C2: at (-2.573, 2.376, -1.690)
O3: at (-2.092, 3.441, -2.016)
N4: at (-1.833, 1.396, -1.073)
C5: at (-0.483, 1.543, -0.781)
C6: at (0.246, 0.589, -0.179)
C7: at (1.647, 0.787, 0.110)
C8: at (2.498, -0.076, 0.707)
C9: at (2.248, -1.404, 1.207)
C10: at (3.097, -2.293, 1.804)
C11: at (2.329, -3.461, 2.098)
C12: at (1.073, -3.201, 1.663)
O13: at (1.001, -1.956, 1.118)
H14: at (-4.121, 1.761, -3.004)
H15: at (-4.358, 1.178, -1.349)
H16: at (-4.629, 2.888, -1.751)
H17: at (-2.287, 0.538, -0.817)
H18: at (-0.079, 2.498, -1.086)
H19: at (-0.216, -0.346, 0.102)
H20: at (2.058, 1.743, -0.192)
H21: at (3.523, 0.241, 0.842)
H22: at (4.140, -2.125, 2.004)
H23: at (2.665, -4.367, 2.569)
H24: at (0.159, -3.764, 1.666)

Bonds of each atom but hydrogen, with their lengths:
C1: C2 1.507, H14 1.089, H15 1.088, H16 1.086
C2: C1 1.507, O3 1.213, N4 1.374
O3: C2 1.213
N4: C2 1.374, C5 1.389, H17 1.004
C5: N4 1.389, C6 1.343, H18 1.081
C6: C5 1.343, C7 1.444, H19 1.080
C7: C6 1.444, C8 1.351, H20 1.084
C8: C7 1.351, C9 1.441, H21 1.081
C9: C8 1.441, C10 1.367, O13 1.367
C10: C9 1.367, C11 1.428, H22 1.075
C11: C10 1.428, C12 1.354, H23 1.075
C12: C11 1.354, O13 1.361, H24 1.073
O13: C9 1.367, C12 1.361

Double bonds: C2=O3, C5=C6, C7=C8
Aromatic bonds: C9:C10, C9:O13, C10:C11, C11:C12, C12:O13

SMILES: CC(=O)N/C=C/C=C\c1ccco1

---

Cl1: at (2.844, -0.243, -0.983)
C2: at (1.204, -0.137, -1.700)
C3: at (0.106, -0.462, -0.703)
C4: at (0.179, -1.898, -0.195)
C5: at (-1.075, -2.256, 0.594)
C6: at (-1.439, -1.173, 1.567)
C7: at (-0.916, 0.053, 1.525)
C8: at (0.061, 0.514, 0.476)
C9: at (-0.304, 1.903, 0.023)
C10: at (0.711, 2.930, -0.213)
O11: at (-0.086, 2.943, 0.975)
H12: at (1.193, -0.843, -2.527)
H13: at (1.111, 0.873, -2.090)
H14: at (-0.832, -0.350, -1.264)
H15: at (1.058, -1.999, 0.443)
H16: at (0.309, -2.585, -1.034)
H17: at (-1.913, -2.428, -0.088)
H18: at (-0.925, -3.195, 1.129)
H19: at (-2.158, -1.414, 2.341)
H20: at (-1.196, 0.789, 2.268)
H21: at (1.058, 0.575, 0.924)
H22: at (-1.251, 1.990, -0.504)
H23: at (1.752, 2.676, -0.061)
H24: at (0.509, 3.740, -0.904)

Bonds of each atom but hydrogen, with their lengths:
Cl1: C2 1.793
C2: Cl1 1.793, C3 1.518, H12 1.087, H13 1.087
C3: C2 1.518, C4 1.525, C8 1.531, H14 1.099
C4: C3 1.525, C5 1.524, H15 1.091, H16 1.092
C5: C4 1.524, C6 1.501, H17 1.094, H18 1.091
C6: C5 1.501, C7 1.334, H19 1.084
C7: C6 1.334, C8 1.506, H20 1.083
C8: C3 1.531, C7 1.506, C9 1.506, H21 1.095
C9: C8 1.506, C10 1.463, O11 1.427, H22 1.087
C10: C9 1.463, O11 1.431, H23 1.082, H24 1.084
O11: C9 1.427, C10 1.431

Double bond: C6=C7

SMILES: ClC[C@H]1CCC=C[C@@H]1[C@@H]1CO1

---

C1: at (0.442, 2.774, -2.120)
N2: at (0.540, 2.122, -0.826)
C3: at (1.913, 2.166, -0.345)
C4: at (0.072, 0.754, -0.903)
C5: at (-0.274, 0.203, 0.460)
N6: at (-0.523, 0.863, 1.511)
O7: at (-0.314, -1.141, 0.426)
C8: at (-0.695, -1.781, 1.650)
C9: at (-0.699, -3.270, 1.387)
N10: at (-1.662, -3.729, 0.395)
H11: at (1.059, 2.280, -2.886)
H12: at (-0.593, 2.775, -2.456)
H13: at (0.776, 3.806, -2.029)
H14: at (2.224, 3.203, -0.231)
H15: at (1.982, 1.677, 0.624)
H16: at (2.606, 1.668, -1.039)
H17: at (0.799, 0.082, -1.380)
H18: at (-0.836, 0.721, -1.507)
H19: at (-0.437, 1.850, 1.280)
H20: at (-1.681, -1.420, 1.948)
H21: at (0.013, -1.508, 2.433)
H22: at (-0.897, -3.783, 2.329)
H23: at (0.296, -3.573, 1.061)
H24: at (-1.508, -3.237, -0.475)
H25: at (-2.602, -3.500, 0.692)

Bonds of each atom but hydrogen, with their lengths:
C1: N2 1.452, H11 1.101, H12 1.088, H13 1.089
N2: C1 1.452, C3 1.455, C4 1.448
C3: N2 1.455, H14 1.089, H15 1.088, H16 1.100
C4: N2 1.448, C5 1.510, H17 1.099, H18 1.091
C5: C4 1.510, N6 1.266, O7 1.345
N6: C5 1.266, H19 1.017
O7: C5 1.345, C8 1.433
C8: O7 1.433, C9 1.512, H20 1.091, H21 1.090
C9: C8 1.512, N10 1.457, H22 1.091, H23 1.090
N10: C9 1.457, H24 1.011, H25 1.012

Double bond: C5=N6

SMILES: CN(C)CC(=N)OCCN

---

O1: at (-1.002, 0.152, 2.788)
N2: at (0.069, 0.033, 2.217)
O3: at (1.145, -0.180, 2.746)
N4: at (0.069, 0.205, 0.836)
C5: at (1.187, -0.434, 0.153)
C6: at (1.161, 0.027, -1.287)
O7: at (-0.088, -0.282, -1.903)
C8: at (-1.149, 0.314, -1.258)
F9: at (-1.067, 1.688, -1.395)
C10: at (-1.231, -0.017, 0.221)
H11: at (2.112, -0.128, 0.629)
H12: at (1.099, -1.524, 0.210)
H13: at (1.343, 1.100, -1.344)
H14: at (1.916, -0.499, -1.863)
H15: at (-2.052, -0.011, -1.769)
H16: at (-1.542, -1.062, 0.328)
H17: at (-1.968, 0.622, 0.692)

Bonds of each atom but hydrogen, with their lengths:
O1: N2 1.220
N2: O1 1.220, O3 1.218, N4 1.392
O3: N2 1.218
N4: N2 1.392, C5 1.458, C10 1.455
C5: N4 1.458, C6 1.512, H11 1.084, H12 1.095
C6: C5 1.512, O7 1.427, H13 1.090, H14 1.086
O7: C6 1.427, C8 1.377
C8: O7 1.377, F9 1.383, C10 1.518, H15 1.087
F9: C8 1.383
C10: N4 1.455, C8 1.518, H16 1.096, H17 1.083

Double bond: O1=N2

SMILES: O=[N+]([O-])N1CCO[C@H](F)C1

---

C1: at (0.912, 2.478, 0.459)
C2: at (0.077, 1.445, 0.335)
C3: at (-1.302, 1.441, 0.922)
C4: at (0.505, 0.216, -0.414)
C5: at (0.769, -1.008, 0.465)
C6: at (0.460, -2.153, -0.491)
C7: at (-0.741, -1.594, -1.238)
O8: at (-0.523, -0.187, -1.330)
H9: at (0.641, 3.358, 1.026)
H10: at (1.888, 2.465, -0.006)
H11: at (-1.443, 0.600, 1.603)
H12: at (-2.042, 1.339, 0.130)
H13: at (-1.492, 2.360, 1.471)
H14: at (1.406, 0.449, -0.990)
H15: at (1.786, -1.014, 0.850)
H16: at (0.081, -1.023, 1.311)
H17: at (0.241, -3.093, 0.010)
H18: at (1.292, -2.310, -1.178)
H19: at (-1.666, -1.782, -0.686)
H20: at (-0.850, -1.988, -2.247)

Bonds of each atom but hydrogen, with their lengths:
C1: C2 1.334, H9 1.081, H10 1.081
C2: C1 1.334, C3 1.499, C4 1.502
C3: C2 1.499, H11 1.091, H12 1.089, H13 1.087
C4: C2 1.502, C5 1.530, O8 1.435, H14 1.094
C5: C4 1.530, C6 1.523, H15 1.087, H16 1.091
C6: C5 1.523, C7 1.521, H17 1.087, H18 1.090
C7: C6 1.521, O8 1.427, H19 1.093, H20 1.089
O8: C4 1.435, C7 1.427

Double bond: C1=C2

SMILES: C=C(C)[C@H]1CCCO1